Calculated bond dissociation enthalpies (gas phase, 298.15 K, ±2 kJ/mol)

Cc1ccc(-c2ccc(Br)[nH]2)cc1:

| bond | radicals formed | bond dissociation enthalpy (kJ/mol) |
| --- | --- | --- |
| C-C | Cc1cc[c]cc1 + Brc1cc[c][nH]1 | 532 |
| C-H | Cc1ccc(-c2c[c]c(Br)[nH]2)cc1 + hydrogen atom ([H]) | 504 |
| C-H | Cc1ccc(-c2[c]cc(Br)[nH]2)cc1 + hydrogen atom ([H]) | 498 |
| C-H | Cc1[c]cc(-c2ccc(Br)[nH]2)cc1 + hydrogen atom ([H]) | 471 |
| C-H | Cc1c[c]c(-c2ccc(Br)[nH]2)cc1 + hydrogen atom ([H]) | 466 |
| C-C | methyl radical ([CH3]) + Brc1ccc(-c2cc[c]cc2)[nH]1 | 434 |
| C-H | [CH2]c1ccc(-c2ccc(Br)[nH]2)cc1 + hydrogen atom ([H]) | 369 |
| C-Br | Cc1ccc(-c2cc[c][nH]2)cc1 + bromine atom ([Br]) | 364 |
| N-H | Cc1ccc(C2=CC=C(Br)[N]2)cc1 + hydrogen atom ([H]) | 348 |

CP(CNCCN)C1Cc2c[nH]c(Cl)c2C1B(O)O:

| bond | radicals formed | bond dissociation enthalpy (kJ/mol) |
| --- | --- | --- |
| B-O | CP(CNCCN)C1Cc2c[nH]c(Cl)c2C1[B]O + hydroxyl radical ([OH]) | 648 |
| C-H | CP(CNCCN)C1Cc2[c][nH]c(Cl)c2C1B(O)O + hydrogen atom ([H]) | 504 |
| O-H | CP(CNCCN)C1Cc2c[nH]c(Cl)c2C1B([O])O + hydrogen atom ([H]) | 485 |
| C-Cl | CP(CNCCN)C1Cc2c[nH][c]c2C1B(O)O + chlorine atom ([Cl]) | 429 |
| N-H | CP(CNCC[NH])C1Cc2c[nH]c(Cl)c2C1B(O)O + hydrogen atom ([H]) | 428 |
| C-H | [CH2]P(CNCCN)C1Cc2c[nH]c(Cl)c2C1B(O)O + hydrogen atom ([H]) | 414 |
| C-B | CP(CNCCN)C1[CH]c2c(c[nH]c2Cl)C1 + O[B]O | 399 |
| N-H | CP(C[N]CCN)C1Cc2c[nH]c(Cl)c2C1B(O)O + hydrogen atom ([H]) | 394 |
| C-H | CP(CN[CH]CN)C1Cc2c[nH]c(Cl)c2C1B(O)O + hydrogen atom ([H]) | 394 |
| C-H | CP(CNCCN)[C]1Cc2c[nH]c(Cl)c2C1B(O)O + hydrogen atom ([H]) | 388 |
| C-H | CP(CNC[CH]N)C1Cc2c[nH]c(Cl)c2C1B(O)O + hydrogen atom ([H]) | 387 |
| N-H | CP(CNCCN)C1CC2=C[N]C(Cl)=C2C1B(O)O + hydrogen atom ([H]) | 379 |
| C-H | CP([CH]NCCN)C1Cc2c[nH]c(Cl)c2C1B(O)O + hydrogen atom ([H]) | 378 |
| C-H | CP(CNCCN)C1[CH]c2c[nH]c(Cl)c2C1B(O)O + hydrogen atom ([H]) | 364 |
| C-N | [CH2]CNCP(C)C1Cc2c[nH]c(Cl)c2C1B(O)O + amino radical ([NH2]) | 360 |
| C-N | CP(C[NH])C1Cc2c[nH]c(Cl)c2C1B(O)O + [CH2]CN | 345 |
| C-H | CP(CNCCN)C1Cc2c[nH]c(Cl)c2[C]1B(O)O + hydrogen atom ([H]) | 341 |
| C-N | [CH2]P(C)C1Cc2c[nH]c(Cl)c2C1B(O)O + [NH]CCN | 333 |
| C-C | [CH2]NCP(C)C1Cc2c[nH]c(Cl)c2C1B(O)O + [CH2]N | 327 |
| C-P | methyl radical ([CH3]) + NCCNC[P]C1Cc2c[nH]c(Cl)c2C1B(O)O | 316 |
| C-P | C[P]CNCCN + OB(O)C1[CH]Cc2c[nH]c(Cl)c21 | 305 |
| C-P | C[P]C1Cc2c[nH]c(Cl)c2C1B(O)O + [CH2]NCCN | 283 |

CN(C)c1cncc(Cl)c1:

| bond | radicals formed | bond dissociation enthalpy (kJ/mol) |
| --- | --- | --- |
| C-H | CN(C)c1[c]c(Cl)cnc1 + hydrogen atom ([H]) | 472 |
| C-H | CN(C)c1cn[c]c(Cl)c1 + hydrogen atom ([H]) | 458 |
| C-H | CN(C)c1[c]ncc(Cl)c1 + hydrogen atom ([H]) | 440 |
| C-Cl | CN(C)c1c[c]cnc1 + chlorine atom ([Cl]) | 404 |
| C-N | C[N]C + Clc1c[c]cnc1 | 399 |
| C-H | [CH2]N(C)c1cncc(Cl)c1 + hydrogen atom ([H]) | 379 |
| C-N | methyl radical ([CH3]) + C[N]c1cncc(Cl)c1 | 296 |

CC(C)C(N)=O:

| bond | radicals formed | bond dissociation enthalpy (kJ/mol) |
| --- | --- | --- |
| N-H | CC(C)C([NH])=O + hydrogen atom ([H]) | 467 |
| C-H | [CH2]C(C)C(N)=O + hydrogen atom ([H]) | 427 |
| C-N | CC(C)[C]=O + amino radical ([NH2]) | 411 |
| C-H | C[C](C)C(N)=O + hydrogen atom ([H]) | 381 |
| C-C | isopropyl radical (C[CH]C) + N[C]=O | 357 |
| C-C | methyl radical ([CH3]) + C[CH]C(N)=O | 346 |

CC(=O)NCC(=O)NCBr:

| bond | radicals formed | bond dissociation enthalpy (kJ/mol) |
| --- | --- | --- |
| N-H | CC(=O)NCC(=O)[N]CBr + hydrogen atom ([H]) | 467 |
| N-H | CC(=O)[N]CC(=O)NCBr + hydrogen atom ([H]) | 459 |
| C-N | CC(=O)NC[C]=O + [NH]CBr | 421 |
| C-N | CC(=O)NCC([NH])=O + [CH2]Br | 413 |
| C-H | [CH2]C(=O)NCC(=O)NCBr + hydrogen atom ([H]) | 413 |
| C-N | acetyl radical (C[C]=O) + [NH]CC(=O)NCBr | 406 |
| C-H | CC(=O)NCC(=O)N[CH]Br + hydrogen atom ([H]) | 403 |
| C-N | CC([NH])=O + [CH2]C(=O)NCBr | 397 |
| C-C | methyl radical ([CH3]) + O=[C]NCC(=O)NCBr | 384 |
| C-C | [CH2]NC(C)=O + O=[C]NCBr | 359 |
| C-H | CC(=O)N[CH]C(=O)NCBr + hydrogen atom ([H]) | 359 |
| C-Br | [CH2]NC(=O)CNC(C)=O + bromine atom ([Br]) | 271 |

N#CCC(=O)C=CCC(F)(F)F:

| bond | radicals formed | bond dissociation enthalpy (kJ/mol) |
| --- | --- | --- |
| C-F | N#CCC(=O)C=CC[C](F)F + fluorine atom ([F]) | 533 |
| C-C | [C]#N + [CH2]C(=O)C=CCC(F)(F)F | 467 |
| C-H | N#CCC(=O)[C]=CCC(F)(F)F + hydrogen atom ([H]) | 458 |
| C-H | N#CCC(=O)C=[C]CC(F)(F)F + hydrogen atom ([H]) | 456 |
| C-C | [CH]=CC(=O)CC#N + [CH2]C(F)(F)F | 432 |
| C-C | N#CC[C]=O + [CH]=CCC(F)(F)F | 410 |
| C-H | N#C[CH]C(=O)C=CCC(F)(F)F + hydrogen atom ([H]) | 372 |
| C-H | N#CCC(=O)C=C[CH]C(F)(F)F + hydrogen atom ([H]) | 362 |
| C-C | [CH2]C=CC(=O)CC#N + F[C](F)F | 340 |
| C-C | [CH2]C#N + O=[C]C=CCC(F)(F)F | 311 |